Distorted molecules, computed positions (Å) and forces (eV/Å, ±0.009). Atoms in the order of the SMILES, hydrogens last

O=C=C(C=O)C[SiH3]

Energy above the relaxed shape: 8.246 eV

Positions:
O1 0.663 0.615 -3.010
C2 0.723 0.378 -2.051
C3 0.787 -0.174 -0.621
C4 0.943 -1.798 -0.478
O5 0.780 -2.286 0.393
C6 0.615 0.767 0.830
Si7 -1.449 0.626 1.079
H8 1.025 -2.180 -1.557
H9 0.998 0.192 1.421
H10 0.959 1.614 0.628
H11 -1.584 1.373 2.490
H12 -1.829 -0.636 1.288
H13 -2.125 1.145 -0.136

Forces:
O1 -1.801 7.474 -29.245
C2 2.099 -9.676 34.531
C3 0.066 1.431 -2.049
C4 2.979 17.146 -26.556
O5 -3.897 -14.592 25.235
C6 -9.867 -3.372 -8.653
Si7 3.706 4.270 0.936
H8 0.389 -0.410 0.676
H9 4.668 -5.753 6.946
H10 2.964 7.108 -1.013
H11 -0.473 -0.502 -1.592
H12 -0.840 -3.353 0.408
H13 0.008 0.227 0.378

O=C(CCCO)OO

Energy above the relaxed shape: 0.337 eV

Positions:
O1 -1.283 1.372 -0.007
C2 -1.188 0.266 -0.543
C3 -0.656 -0.930 0.211
C4 0.519 -0.556 1.179
C5 1.815 -0.247 0.458
O6 1.637 0.787 -0.545
O7 -1.608 -0.025 -1.709
O8 -2.238 1.126 -2.338
H9 -0.264 -1.635 -0.536
H10 -1.424 -1.419 0.783
H11 0.649 -1.399 1.859
H12 0.145 0.264 1.822
H13 2.519 0.104 1.203
H14 2.172 -1.084 -0.043
H15 1.236 1.530 -0.160
H16 -2.132 1.796 -1.616

Forces:
O1 -0.117 -0.629 -1.034
C2 0.681 1.124 4.145
C3 1.940 -0.033 -0.518
C4 -1.501 -0.048 -0.109
C5 -1.377 2.627 0.679
O6 1.005 -2.309 -0.550
O7 -0.989 -0.100 -2.474
O8 0.142 0.061 0.253
H9 -0.267 -0.055 0.216
H10 -0.590 0.003 0.017
H11 0.196 -0.077 -0.109
H12 0.491 -0.123 -0.435
H13 0.459 -0.120 0.056
H14 0.703 -1.371 -0.901
H15 -0.829 1.396 0.945
H16 0.055 -0.346 -0.180

O=P(O)(O)COC(F)(F)F

Energy above the relaxed shape: 0.944 eV

Positions:
O1 -2.515 -0.067 -0.172
P2 -1.291 0.479 -0.742
O3 -0.998 1.992 -0.378
O4 -1.162 0.455 -2.316
C5 0.265 -0.167 -0.284
O6 0.445 -0.212 1.072
C7 1.582 -0.753 1.540
F8 1.652 -2.066 1.310
F9 2.669 -0.207 0.984
F10 1.629 -0.549 2.840
H11 -1.448 2.252 0.431
H12 -2.019 0.426 -2.750
H13 1.068 0.063 -0.896
H14 0.144 -1.433 -0.589

Forces:
O1 0.207 -0.122 -0.019
P2 -0.634 1.074 -0.146
O3 -0.458 0.613 0.109
O4 0.134 -0.065 0.183
C5 -1.115 -7.172 -1.212
O6 0.215 1.150 1.773
C7 0.254 -0.023 -0.135
F8 -0.072 0.086 0.009
F9 -0.093 -0.012 -0.003
F10 -0.076 -0.045 -0.050
H11 -0.049 0.082 -0.068
H12 -0.030 -0.055 0.006
H13 1.613 1.280 -0.780
H14 0.104 3.210 0.330

COC(CF)(OC)[S@@](C)=O

Energy above the relaxed shape: 2.375 eV

Positions:
C1 -1.430 -0.851 1.767
O2 -0.077 -0.689 1.022
C3 -0.033 0.217 -0.055
C4 -1.282 0.176 -1.099
F5 -1.645 -1.024 -1.355
O6 -0.193 1.464 0.420
C7 0.892 1.873 1.249
S8 1.573 -0.025 -0.912
C9 1.298 -1.739 -1.530
O10 1.523 0.961 -2.036
H11 -1.230 -1.459 2.541
H12 -2.202 -1.054 1.098
H13 -1.499 0.364 2.182
H14 -2.089 0.706 -0.597
H15 -0.866 0.605 -1.974
H16 0.705 2.823 1.794
H17 1.811 2.219 0.741
H18 1.089 1.048 2.104
H19 0.379 -1.751 -2.244
H20 2.135 -1.936 -1.993
H21 1.075 -2.272 -0.657

Forces:
C1 3.103 7.782 -1.778
O2 -1.272 -1.775 -0.073
C3 -3.051 -1.471 -0.015
C4 2.777 2.570 2.692
F5 -1.490 -4.539 -0.849
O6 1.376 2.487 0.583
C7 0.950 -0.053 2.864
S8 0.225 0.076 -0.426
C9 -5.930 3.106 0.210
O10 -0.001 -0.575 0.301
H11 0.511 -2.258 2.319
H12 -1.115 -0.640 -0.846
H13 -0.569 -3.637 -0.852
H14 0.091 0.419 -0.299
H15 -0.073 1.096 -0.888
H16 -1.036 -0.710 -0.311
H17 -0.320 -1.156 -0.424
H18 -0.161 1.841 -2.205
H19 1.762 0.019 1.210
H20 4.292 -1.460 -2.321
H21 -0.067 -1.123 1.108

NC(=O)CC(=O)NCc1ccc(N)cc1

Energy above the relaxed shape: 11.483 eV

Positions:
N1 -1.373 -0.118 4.640
C2 -0.022 0.185 4.588
O3 0.711 0.788 5.361
C4 0.459 0.189 3.122
C5 -0.462 0.340 2.114
O6 -1.620 -0.108 1.868
N7 0.245 1.141 1.149
C8 -0.644 1.446 -0.277
C9 -0.171 0.651 -1.496
C10 -0.607 -0.845 -1.438
C11 -0.145 -1.733 -2.583
C12 0.490 -1.068 -3.573
N13 0.924 -2.003 -4.425
C14 0.997 0.289 -3.487
C15 0.624 0.985 -2.285
H16 -1.872 0.057 5.450
H17 -1.900 -0.347 3.819
H18 1.436 0.607 3.214
H19 0.751 -1.162 3.047
H20 1.011 1.670 1.161
H21 -1.422 1.454 0.024
H22 -0.616 2.589 -0.494
H23 -1.259 -0.885 -0.518
H24 -0.510 -2.494 -2.382
H25 0.494 -2.888 -4.759
H26 1.015 -1.473 -5.149
H27 1.605 0.566 -4.256
H28 0.999 1.954 -2.221

Forces:
N1 2.254 -0.258 0.288
C2 -1.355 2.509 -2.184
O3 -1.021 -1.422 0.802
C4 2.263 -7.461 5.647
C5 -1.285 2.619 -6.482
O6 2.911 0.895 1.216
N7 -8.167 -2.747 -3.857
C8 19.124 2.533 -4.828
C9 -12.157 -8.932 13.090
C10 1.222 2.819 -2.074
C11 0.918 16.688 5.712
C12 0.865 0.494 2.411
N13 1.117 -3.896 -0.495
C14 -3.117 -4.076 2.501
C15 10.532 4.838 -12.903
H16 -0.840 0.316 1.794
H17 0.290 -0.135 -0.460
H18 0.282 0.775 -1.008
H19 -0.651 3.591 -0.043
H20 3.727 2.011 1.107
H21 -17.786 -1.757 6.227
H22 1.119 -1.563 0.283
H23 0.629 -1.488 -1.244
H24 -5.022 -13.587 1.397
H25 -0.267 1.285 1.483
H26 1.897 2.844 -6.791
H27 1.659 1.326 -1.565
H28 0.863 1.780 -0.025

OCc1cc(-c2ccc(F)cc2)no1

Energy above the relaxed shape: 3.985 eV

Positions:
O1 -0.916 3.892 2.523
C2 -1.830 2.919 1.924
C3 -1.093 2.033 1.043
C4 -0.807 0.717 1.034
C5 -0.103 0.362 -0.212
C6 0.476 -0.900 -0.519
C7 0.111 -1.999 -0.049
C8 0.758 -3.182 -0.376
C9 1.490 -3.277 -1.562
F10 2.098 -4.415 -1.910
C11 1.896 -2.011 -2.142
C12 1.363 -0.759 -1.719
N13 0.156 1.604 -0.939
O14 -0.636 2.595 -0.049
H15 -0.615 4.448 1.932
H16 -2.702 3.490 1.261
H17 -2.348 2.423 2.600
H18 -1.120 0.156 1.841
H19 -0.685 -1.877 0.804
H20 0.370 -4.187 0.013
H21 2.614 -2.062 -2.950
H22 1.634 0.035 -2.138

Forces:
O1 -3.548 -5.409 4.838
C2 0.599 5.269 -4.016
C3 0.668 -1.094 -1.796
C4 0.509 -0.051 -1.795
C5 -0.649 5.986 1.649
C6 3.462 8.264 -7.289
C7 -3.213 -5.303 5.630
C8 -1.538 -4.055 -1.326
C9 0.883 2.935 1.817
F10 -0.424 0.361 -0.208
C11 -0.597 0.192 -0.242
C12 -1.978 -10.816 4.963
N13 -2.668 -2.726 3.862
O14 1.898 0.029 -2.534
H15 2.144 4.112 -4.935
H16 2.267 -1.270 1.476
H17 -1.845 -2.080 3.610
H18 -0.288 -1.710 1.213
H19 1.601 -1.052 -1.580
H20 0.809 1.653 -0.128
H21 -0.063 0.098 -0.134
H22 1.967 6.669 -3.074

COc1ccc(-c2ccc(C(F)(F)F)cc2)cc1

Energy above the relaxed shape: 0.149 eV

Positions:
C1 3.219 -2.061 -3.943
O2 3.398 -1.985 -2.542
C3 2.405 -1.400 -1.826
C4 1.243 -0.867 -2.377
C5 0.288 -0.293 -1.542
C6 0.464 -0.236 -0.163
C7 -0.558 0.370 0.715
C8 -0.186 1.120 1.833
C9 -1.143 1.688 2.664
C10 -2.490 1.512 2.384
C11 -3.549 2.120 3.251
F12 -3.040 2.724 4.328
F13 -4.267 3.038 2.586
F14 -4.422 1.200 3.686
C15 -2.881 0.771 1.271
C16 -1.922 0.204 0.448
C17 1.642 -0.776 0.371
C18 2.598 -1.351 -0.444
H19 3.150 -1.066 -4.386
H20 4.097 -2.569 -4.329
H21 2.399 -2.589 -4.177
H22 1.072 -0.881 -3.442
H23 -0.602 0.135 -1.985
H24 0.863 1.280 2.043
H25 -0.841 2.270 3.522
H26 -3.932 0.629 1.060
H27 -2.230 -0.392 -0.399
H28 1.796 -0.768 1.442
H29 3.501 -1.780 -0.032

Forces:
C1 2.896 1.847 0.707
O2 0.048 0.016 0.101
C3 -0.023 0.006 -0.019
C4 0.030 -0.013 -0.007
C5 -0.031 0.007 -0.012
C6 -0.004 -0.002 0.027
C7 0.022 -0.008 -0.003
C8 -0.016 0.002 -0.016
C9 0.012 0.007 0.028
C10 -0.006 0.001 -0.016
C11 0.014 -0.005 -0.019
F12 -0.006 0.001 0.004
F13 -0.002 0.009 -0.001
F14 -0.004 -0.009 0.008
C15 -0.016 0.002 0.008
C16 0.001 0.022 0.014
C17 -0.011 0.008 0.008
C18 0.022 -0.017 0.011
H19 0.070 0.023 0.008
H20 0.030 0.068 0.017
H21 -3.039 -1.947 -0.827
H22 -0.002 -0.001 -0.002
H23 0.014 -0.002 0.009
H24 0.000 -0.003 0.001
H25 -0.005 -0.008 -0.011
H26 0.012 -0.002 0.002
H27 -0.002 -0.008 -0.005
H28 0.000 0.001 -0.009
H29 -0.007 0.006 -0.004

C=C(CO/C=C/[SiH3])c1ccc(F)cc1

Energy above the relaxed shape: 0.497 eV

Positions:
C1 -2.452 -1.220 -1.029
C2 -1.366 -0.757 -0.387
C3 -0.948 0.693 -0.551
O4 0.363 0.685 -1.057
C5 0.913 1.922 -1.172
C6 0.328 3.109 -0.967
Si7 1.326 4.634 -1.234
C8 -0.547 -1.617 0.445
C9 0.265 -1.117 1.487
C10 1.002 -1.937 2.309
C11 0.943 -3.266 2.114
F12 1.695 -4.112 2.902
C13 0.258 -3.885 1.093
C14 -0.473 -3.027 0.254
H15 -3.038 -0.534 -1.602
H16 -2.857 -2.220 -0.809
H17 -0.993 1.175 0.380
H18 -1.608 1.171 -1.290
H19 1.896 1.813 -1.521
H20 -0.627 3.166 -0.584
H21 0.665 5.508 -2.249
H22 2.643 4.255 -1.685
H23 1.459 5.477 0.019
H24 0.260 -0.029 1.651
H25 1.611 -1.507 3.124
H26 0.310 -4.888 0.968
H27 -0.992 -3.488 -0.556

Forces:
C1 -0.086 -0.282 0.958
C2 -0.377 0.250 -0.726
C3 -0.702 -1.789 -1.613
O4 0.467 0.632 0.235
C5 -1.094 -0.384 -0.008
C6 2.113 -0.027 -0.370
Si7 -0.736 0.841 0.484
C8 1.369 -1.523 1.106
C9 -1.084 1.235 -0.870
C10 0.685 1.673 1.306
C11 1.137 -2.811 0.413
F12 -0.466 0.843 -0.246
C13 -0.774 4.119 -0.154
C14 0.046 0.085 0.444
H15 -0.280 0.054 -0.427
H16 0.303 0.579 -0.369
H17 -0.047 0.977 1.288
H18 0.034 0.039 0.400
H19 1.243 0.034 -0.427
H20 -1.996 0.089 0.621
H21 0.180 -0.155 0.150
H22 0.587 -0.175 -0.228
H23 -0.062 -0.421 -0.488
H24 0.209 -0.629 0.048
H25 -0.404 -0.419 -0.575
H26 0.073 -2.787 -0.446
H27 -0.338 -0.049 -0.506